Geometry, computed (gas phase, Å, at the energy minimum)

CC(C)(C)CNCCN, C7H18N2

27
C7H18N2
H 2.5150 1.4776 -0.7383
N 2.7228 1.5869 -1.7230
H -0.2483 0.3859 -2.7782
H 1.2236 -0.4559 -2.2755
H 0.8774 2.5588 -2.2415
H 0.2774 -1.5783 -0.4640
C -0.8076 -0.7603 1.1963
H -2.3990 -2.2055 0.8822
H 1.1199 -1.4600 1.8951
C 0.6235 0.4405 -2.1113
H -2.6512 0.3357 0.8468
H -2.1219 0.3226 2.5304
H -1.7871 -2.1498 2.5375
C -1.4985 -2.0900 1.4876
H -0.3880 1.2509 -0.5636
H -0.8341 -2.9282 1.2720
C -0.4179 -0.7542 -0.2833
H 1.6736 1.6502 -3.5241
H 0.1579 -0.6382 3.1276
C 1.4630 1.6532 -2.4543
H -1.3188 -0.9606 -0.8842
N 0.2445 0.4718 -0.7034
H 0.9655 0.2965 1.8584
H 3.2501 2.4417 -1.8308
H -1.3012 1.3561 1.3717
C 0.4349 -0.6294 2.0722
C -1.7757 0.3820 1.4978

Rotational constants (GHz): 3.147, 0.700, 0.672

F/C(=C\Cl)C1CC1, C5H6ClF

13
C5H6ClF
F 1.6767 1.2648 0.9726
Cl 3.4164 0.0075 -1.0401
C 1.1139 0.2407 0.3139
H -0.8934 -0.9015 -1.2216
H -1.9513 -1.3580 0.1865
C 1.8102 -0.4143 -0.6106
C -1.3817 0.7902 0.1212
H -0.3787 -0.2799 1.7723
C -0.2692 -0.0307 0.7254
H -1.1019 1.5125 -0.6300
H 1.3888 -1.2554 -1.1324
H -2.1895 1.0856 0.7716
C -1.2404 -0.6616 -0.2289

Rotational constants (GHz): 5.027, 1.171, 1.013

CC(=O)O/C=C/Cl, C4H5ClO2

12
C4H5ClO2
Cl -0.1721 3.9722 -0.5555
H -1.0006 -2.3801 -0.1453
H -0.2866 -2.1331 1.4408
H -1.6306 2.3110 0.3580
O -0.2964 0.1048 0.1062
H 1.1283 1.3930 -0.7260
C 0.1465 1.3485 -0.2831
C 0.5607 -0.9402 -0.0974
O 1.6468 -0.8172 -0.5873
H 0.6204 -3.0350 0.2006
C -0.0626 -2.2131 0.3793
C -0.6538 2.3891 -0.0904

Rotational constants (GHz): 8.864, 0.807, 0.743

COCC(=O)c1cccc(N(C)C)c1, C11H15NO2

29
C11H15NO2
C -0.6614 1.4884 -1.6588
C 1.6496 -1.3482 -0.7152
H -0.4517 1.4233 0.9246
H 1.3925 -0.9012 4.5279
C 0.1469 0.5044 -0.8848
H -2.7601 -1.2484 -3.5242
O -1.2051 0.0373 -3.5796
H 2.2444 -1.9247 1.2438
O -1.1926 2.4406 -1.1199
H 2.2365 -2.1306 -1.1757
H -1.1042 0.3233 3.0910
C 0.9102 -0.2220 1.3094
H 0.1658 1.5098 -3.6387
N 0.9473 -0.0659 2.6880
C 1.6548 -1.2295 0.6669
C 1.4396 -1.1749 3.4777
H 0.8826 -0.6070 -2.5813
H 0.0509 0.7377 4.3725
H -2.5219 -0.3440 -2.0153
C -0.8017 1.3223 -3.1713
H 0.8588 -2.0934 3.3287
C 0.8989 -0.4903 -1.5094
C -0.1041 0.7229 3.2975
H -3.2278 0.4665 -3.4319
C 0.1483 0.6323 0.5034
H 2.4808 -1.3849 3.2403
H -1.5108 2.0859 -3.5028
C -2.4987 -0.2811 -3.1069
H -0.0679 1.7512 2.9440

Rotational constants (GHz): 1.364, 0.379, 0.329

CC(=O)O[C@@H](CO)Cc1ccccc1, C11H14O3

28
C11H14O3
H 4.4317 -1.2712 -1.5840
O 2.9515 0.8908 0.0798
H 4.2141 -1.9380 0.0275
O -0.3683 -2.2926 -1.5531
C 0.6798 -0.2581 -0.7191
H -4.4058 2.4027 1.2699
H -2.2094 3.5381 1.3991
C -2.3729 -0.2715 0.8127
H -0.1258 2.2326 1.1566
H -1.1751 -0.4551 -1.7564
C -1.0869 1.7370 1.0958
C 0.1423 -0.4185 0.6981
H -2.4157 -1.3399 0.6426
C -0.1858 -0.9073 -1.7777
H 0.5018 -2.6984 -1.5607
C 3.0276 -0.2194 -0.3786
H 5.1296 -0.4250 -0.1808
C -2.2592 2.4711 1.2327
H 0.2581 -0.7244 -2.7596
H -4.5036 -0.0416 0.8945
O 1.9636 -0.9156 -0.8266
C 4.2905 -1.0111 -0.5371
H -0.0257 -1.4780 0.8871
H 0.8139 0.7990 -0.9501
C -1.1313 0.3580 0.8863
C -3.5478 0.4603 0.9506
C -3.4936 1.8335 1.1608
H 0.9025 -0.0573 1.3897

Rotational constants (GHz): 1.318, 0.382, 0.316

C#CCCOC(=S)CN(C)C, C8H13NOS

24
C8H13NOS
H 2.0018 -1.2322 0.3134
H 0.8977 -0.8094 -1.7525
H 1.2246 2.4888 -0.1144
H -1.5488 -0.8093 2.5504
S 0.4990 1.2129 2.4975
C 0.9709 0.2694 -1.6286
C 1.9467 -0.1706 0.5579
O -0.2879 -0.7490 0.9217
H -2.8891 -0.7646 -2.8423
H 2.4022 2.4779 -1.4403
C -2.4913 -1.6004 0.7677
C -2.6524 -1.2905 -0.6511
N 2.0245 0.5866 -0.6811
C -1.5972 -0.6056 1.4810
H 1.2213 0.7167 -2.5899
H -1.9357 0.4199 1.3398
C 0.6750 0.0682 1.3487
H -2.0811 -2.6039 0.8824
H 2.7930 0.1046 1.1823
H 2.9414 2.2278 0.2273
C 2.1455 2.0201 -0.4858
C -2.7769 -1.0083 -1.8155
H -3.4668 -1.5909 1.2555
H -0.0163 0.6416 -1.3242

Rotational constants (GHz): 1.213, 0.681, 0.492